Computed tautomeric equilibria (isolated molecules, 298.15 K, ±0.5 kcal/mol):

tautomer A               tautomer B               ΔH (A to B) (kcal/mol)  ΔG (A to B) (kcal/mol)  B at equilibrium (%)
CC(=O)OCCC(C)S(C)(=O)=O  C=C(O)OCCC(C)S(C)(=O)=O  26.9                    26.9                    <1